Calculated bonds broken and formed (isolated molecules, 298.15 K, bond dissociation enthalpies in kJ/mol, ±2 kJ/mol)

Clc1ccc(CC=CBr)cc1 + chlorine (ClCl) -> ClCc1ccc(Cl)cc1 + ClC=CBr
Broken: C-C in Clc1ccc(CC=CBr)cc1 369.1, Cl-Cl in chlorine (ClCl) 242.0
Formed: C-Cl in ClCc1ccc(Cl)cc1 297.4, C-Cl in ClC=CBr 387.0
ΔH = 611.1 - 684.4 = -73.3 kJ/mol

FC(F)(F)CC=CC1CC1 + hydrogen peroxide (OO) -> OCC(F)(F)F + OC=CC1CC1
Broken: C-C in FC(F)(F)CC=CC1CC1 433.1, O-O in hydrogen peroxide (OO) 209.5
Formed: C-O in OCC(F)(F)F 397.9, C-O in OC=CC1CC1 458.2
ΔH = 642.6 - 856.1 = -213.5 kJ/mol

FC(F)(F)CC=CCl + hydrogen sulfide (S) -> SCC=CCl + fluoroform (FC(F)F)
Broken: C-C in FC(F)(F)CC=CCl 353.7, S-H in hydrogen sulfide (S) 380.5
Formed: C-S in SCC=CCl 246.3, C-H in fluoroform (FC(F)F) 446.1
ΔH = 734.2 - 692.4 = 41.8 kJ/mol

FC(F)C=CCS + hydrogen sulfide (S) -> SCS + C=CC(F)F
Broken: C-C in FC(F)C=CCS 401.6, S-H in hydrogen sulfide (S) 380.5
Formed: C-S in SCS 282.0, C-H in C=CC(F)F 467.8
ΔH = 782.1 - 749.8 = 32.3 kJ/mol

FCC=CCc1ccccc1 + methane (C) -> ethylbenzene (CCc1ccccc1) + C=CCF
Broken: C-C in FCC=CCc1ccccc1 375.0, C-H in methane (C) 438.0
Formed: C-C in ethylbenzene (CCc1ccccc1) 324.2, C-H in C=CCF 467.2
ΔH = 813.0 - 791.4 = 21.6 kJ/mol